Reaction thermochemistry, calculated (gas phase, 298.15 K, ±0.6 kcal/mol)

reaction	type	heat of reaction (kcal/mol)	Gibbs energy of reaction (kcal/mol)
CSC1CCN(C(C)=O)C(=O)C1 + OO → CC(=O)N1CCC(S(C)=O)CC1=O + O	oxidation of the sulfur atom with hydrogen peroxide	-52.6	-50.7
CSC1CCN(C(C)=O)C(=O)C1 + ClCl → CSC1CCN(C(C)=O)C(=O)C1Cl + Cl	chlorination of a saturated carbon	-25.6	-24.6
CC(=O)CC#CCS + NO → CC(CC#CCS)=NO + O	oxime formation	-10.6	-9.3
CC(=O)CC#CCS + [H][H] → CC(=O)CC=CCS	hydrogenation of the C#C bond to C=C	-41.6	-32.2
C=Cc1c[nH]c(S)n1 + Cl → CC(Cl)c1c[nH]c(S)n1	addition of hydrogen chloride to the C=C bond	-14.0	-3.6
C=Cc1c[nH]c(S)n1 + Br → CC(Br)c1c[nH]c(S)n1	addition of hydrogen bromide to the C=C bond	-15.7	-5.1